**Hydrolysis of the C(=O)-O bond with O by substituent (computed, isolated molecules, 298.15 K, ±0.6 kcal/mol)**

substituent: molecule, product, reaction enthalpy (kcal/mol)
mercapto: CS(=O)(=O)COC(=O)NCS, CS(=O)(=O)CO + O=C(O)NCS, -0.6
bromo: CS(=O)(=O)COC(=O)NCBr, CS(=O)(=O)CO + O=C(O)NCBr, -0.1
ethynyl: C#CCNC(=O)OCS(C)(=O)=O, C#CCNC(=O)O + CS(=O)(=O)CO, 0.0
phenyl: CS(=O)(=O)COC(=O)NCc1ccccc1, CS(=O)(=O)CO + O=C(O)NCc1ccccc1, 0.6
dimethylamino: CN(C)CNC(=O)OCS(C)(=O)=O, CN(C)CNC(=O)O + CS(=O)(=O)CO, 0.7